# Bond lengths and angles (calculated, gas phase, atoms numbered as in the SMILES, hydrogens last)

## CO/C(CCN)=N\CC1CCC1

bond	length (Å)
C1-O2	1.421
O2-C3	1.363
C3-C4	1.503
C4-C5	1.518
C5-N6	1.460
C3=N7	1.266
N7-C8	1.458
C8-C9	1.507
C9-C10	1.545
C10-C11	1.545
C11-C12	1.545
C12-C9	1.544

angle	value (degrees)
C1-O2-C3	119.4
O2-C3-C4	118.4
O2-C3-N7	119.9
C4-C3-N7	121.7
C3-C4-C5	113.0
C4-C5-N6	110.2
C3-N7-C8	117.9
N7-C8-C9	109.7
C8-C9-C10	118.7
C8-C9-C12	118.3
C10-C9-C12	88.2
C9-C10-C11	88.2
C10-C11-C12	88.2
C11-C12-C9	88.3

## CO/C(CCN)=N\CCCO

bond	length (Å)
C1-O2	1.428
O2-C3	1.354
C3-C4	1.506
C4-C5	1.527
C5-N6	1.465
C3=N7	1.269
N7-C8	1.462
C8-C9	1.521
C9-C10	1.521
C10-O11	1.416

angle	value (degrees)
C1-O2-C3	120.3
O2-C3-C4	121.0
O2-C3-N7	119.6
C4-C3-N7	119.3
C3-C4-C5	110.7
C4-C5-N6	110.3
C3-N7-C8	118.1
N7-C8-C9	110.4
C8-C9-C10	112.9
C9-C10-O11	112.6